Conformers of COc1cccc(/C=C\OC(F)(F)F)c1, computed (gas phase, atoms numbered as in the SMILES, hydrogens last, machine-learned potential, ±0.4 kJ/mol)

conformer: shape | energy above the lowest (kJ/mol)
- 1: C1-O2-C3-C4 -179°; C6-C7-C8-C9 -178°; C8-C9-O10-C11 175°; C9-O10-C11-F12 -61° | 0.00
- 2: C1-O2-C3-C4 -1°; C6-C7-C8-C9 3°; C8-C9-O10-C11 175°; C9-O10-C11-F12 60° | 2.35
- 3: C1-O2-C3-C4 1°; C6-C7-C8-C9 -176°; C8-C9-O10-C11 168°; C9-O10-C11-F12 59° | 2.76
- 4: C1-O2-C3-C4 -180°; C6-C7-C8-C9 -2°; C8-C9-O10-C11 178°; C9-O10-C11-F12 180° | 2.82